Calculated reaction energies (gas phase, 298.15 K, machine-learned potential, ±3 kJ/mol)

{"reaction": "BrC1C=CC=CC=C1 + hydrogen chloride, Cl → ClC1C=CC(Br)C=CC1", "type": "addition of hydrogen chloride to the C=C bond", "delta_h_kj_per_mol": -15.9, "delta_g_kj_per_mol": 29.0}
{"reaction": "BrC1C=CC=CC=C1 + hydrogen chloride, Cl → ClC1C=CC=CC(Br)C1", "type": "addition of hydrogen chloride to the C=C bond", "delta_h_kj_per_mol": -35.5, "delta_g_kj_per_mol": 10.0}
{"reaction": "C#CCC1C=CC=CC=C1 + hydrogen, [H][H] → C=CCC1C=CC=CC=C1", "type": "hydrogenation of the C#C bond to C=C", "delta_h_kj_per_mol": -167.0, "delta_g_kj_per_mol": -130.7}
{"reaction": "C#CCC1C=CC=CC=C1 + methane, C → acetylene, C#C + CCC1C=CC=CC=C1", "type": "exchange of groups with methane", "delta_h_kj_per_mol": 30.2, "delta_g_kj_per_mol": 30.3}
{"reaction": "C1=CC=CC(C2CCC2)C=C1 + hydrogen, [H][H] → CCCCC1C=CC=CC=C1", "type": "opening of the four-membered ring with hydrogen", "delta_h_kj_per_mol": -140.2, "delta_g_kj_per_mol": -110.9}
{"reaction": "C1=CC=CC(C2CCC2)C=C1 + water, O → OC1CC=CC=CC1C1CCC1", "type": "addition of water to the C=C bond", "delta_h_kj_per_mol": -17.3, "delta_g_kj_per_mol": 30.6}
{"reaction": "C1=CC=CC(C2CO2)C=C1 + hydrogen chloride, Cl → ClC1CC=CC=CC1C1CO1", "type": "addition of hydrogen chloride to the C=C bond", "delta_h_kj_per_mol": -34.1, "delta_g_kj_per_mol": 10.6}
{"reaction": "C1=CC=CC(C2CO2)C=C1 + chlorine, ClCl → ClC1(C2CO2)C=CC=CC=C1 + hydrogen chloride, Cl", "type": "chlorination of a saturated carbon", "delta_h_kj_per_mol": -121.3, "delta_g_kj_per_mol": -118.3}